Calculated positions (Å), relaxed molecules. Atoms in the order of the SMILES, hydrogens last

C1: at (-0.274, -1.211, 5.030)
P2: at (0.015, 0.185, 3.887)
C3: at (-1.596, 0.190, 3.007)
N4: at (1.086, -0.614, 2.820)
C5: at (0.972, -0.566, 1.547)
C6: at (1.958, -1.226, 0.701)
C7: at (1.998, -1.181, -0.644)
C8: at (1.142, -0.376, -1.529)
C9: at (0.677, -0.939, -2.722)
C10: at (-0.129, -0.213, -3.586)
C11: at (-0.463, 1.101, -3.276)
C12: at (-1.371, 1.873, -4.183)
F13: at (-1.254, 1.486, -5.458)
F14: at (-1.127, 3.187, -4.140)
F15: at (-2.660, 1.708, -3.846)
C16: at (0.014, 1.687, -2.109)
C17: at (0.814, 0.953, -1.245)
H18: at (-0.656, -2.088, 4.506)
H19: at (-0.987, -0.904, 5.793)
H20: at (0.666, -1.466, 5.516)
H21: at (-1.819, -0.784, 2.566)
H22: at (-2.375, 0.441, 3.727)
H23: at (-1.613, 0.951, 2.227)
H24: at (0.135, -0.073, 1.047)
H25: at (2.676, -1.838, 1.230)
H26: at (2.725, -1.809, -1.147)
H27: at (0.944, -1.958, -2.967)
H28: at (-0.488, -0.660, -4.502)
H29: at (-0.224, 2.718, -1.886)
H30: at (1.217, 1.425, -0.360)

Bonds of each atom but hydrogen, with their lengths:
C1: P2 1.827, H18 1.091, H19 1.088, H20 1.088
P2: C1 1.827, C3 1.836, N4 1.710
C3: P2 1.836, H21 1.092, H22 1.090, H23 1.090
N4: P2 1.710, C5 1.279
C5: N4 1.279, C6 1.457, H24 1.093
C6: C5 1.457, C7 1.346, H25 1.082
C7: C6 1.346, C8 1.471, H26 1.084
C8: C7 1.471, C9 1.399, C17 1.398
C9: C8 1.399, C10 1.387, H27 1.082
C10: C9 1.387, C11 1.391, H28 1.081
C11: C10 1.391, C12 1.498, C16 1.390
C12: C11 1.498, F13 1.338, F14 1.337, F15 1.343
F13: C12 1.338
F14: C12 1.337
F15: C12 1.343
C16: C11 1.390, C17 1.388, H29 1.081
C17: C8 1.398, C16 1.388, H30 1.081

Double bonds: N4=C5, C6=C7
Aromatic bonds: C8:C9, C8:C17, C9:C10, C10:C11, C11:C16, C16:C17

SMILES: CP(C)/N=C/C=C\c1ccc(C(F)(F)F)cc1

---

C1: at (-1.819, -2.275, 1.624)
N2: at (-1.243, -1.041, 2.134)
C3: at (-2.155, -0.432, 3.088)
C4: at (-0.948, -0.102, 1.064)
C5: at (0.195, -0.564, 0.154)
C6: at (1.459, -0.839, 0.960)
C7: at (2.479, -1.650, 0.215)
O8: at (2.277, -2.186, -0.850)
C9: at (0.435, 0.452, -0.939)
C10: at (0.294, 0.096, -2.279)
C11: at (0.499, 1.022, -3.292)
C12: at (0.857, 2.331, -2.967)
C13: at (1.070, 3.296, -4.005)
N14: at (1.240, 4.078, -4.844)
C15: at (1.010, 2.702, -1.630)
C16: at (0.799, 1.766, -0.630)
H17: at (-1.110, -2.794, 0.983)
H18: at (-2.057, -2.929, 2.460)
H19: at (-2.740, -2.095, 1.050)
H20: at (-3.120, -0.167, 2.630)
H21: at (-2.342, -1.124, 3.906)
H22: at (-1.708, 0.473, 3.496)
H23: at (-0.673, 0.848, 1.528)
H24: at (-1.838, 0.090, 0.443)
H25: at (-0.093, -1.493, -0.336)
H26: at (1.933, 0.087, 1.296)
H27: at (1.202, -1.389, 1.872)
H28: at (3.458, -1.758, 0.713)
H29: at (0.037, -0.925, -2.530)
H30: at (0.392, 0.738, -4.328)
H31: at (1.289, 3.716, -1.386)
H32: at (0.922, 2.066, 0.402)

Bonds of each atom but hydrogen, with their lengths:
C1: N2 1.454, H17 1.088, H18 1.088, H19 1.100
N2: C1 1.454, C3 1.454, C4 1.454
C3: N2 1.454, H20 1.101, H21 1.088, H22 1.089
C4: N2 1.454, C5 1.532, H23 1.092, H24 1.102
C5: C4 1.532, C6 1.524, C9 1.511, H25 1.089
C6: C5 1.524, C7 1.501, H26 1.093, H27 1.096
C7: C6 1.501, O8 1.209, H28 1.104
O8: C7 1.209
C9: C5 1.511, C10 1.394, C16 1.398
C10: C9 1.394, C11 1.388, H29 1.082
C11: C10 1.388, C12 1.395, H30 1.080
C12: C11 1.395, C13 1.433, C15 1.396
C13: C12 1.433, N14 1.159
N14: C13 1.159
C15: C12 1.396, C16 1.386, H31 1.080
C16: C9 1.398, C15 1.386, H32 1.082

Double bond: C7=O8
Triple bond: C13#N14
Aromatic bonds: C9:C10, C9:C16, C10:C11, C11:C12, C12:C15, C15:C16

SMILES: CN(C)C[C@H](CC=O)c1ccc(C#N)cc1